Isomers of C13H22O2 (calculated, isolated molecules, 298.15 K, ±0.03 eV)

isomer: ΔH relative to the lowest isomer listed (eV)
C=C[C@@H]1C[C@H](C(C)C)CC[C@H]1OC(C)=O: 0.000
O=C(CC1CCCCC1)[C@@H]1CCCOC1: 0.274
O=CCCO[C@]12CCCC[C@@H]1CCCC2: 0.288
CC[C@@H]1C[C@H](OC(C)=O)CC[C@H]1C1CC1: 0.294
OC[C@@H]1CCC[C@@H]2[C@@H]1CC[C@H]1CCO[C@H]12: 0.311
CC(C)(C)C(O)(O)CC#CC1CCCC1: 1.390
C(=C\[C@@H]1CCCOC1)/[C@H]1CCCOCC1: 1.598
CO[C@@H]1C[C@@H]2[C@@H]3CC[C@]3(C)[C@H]2C[C@@H]1CO: 2.490